# Reaction thermochemistry, calculated (isolated molecules, 298.15 K, machine-learned potential, ±0.7 kcal/mol)

reaction: type, reaction enthalpy (kcal/mol), ΔG (kcal/mol)
- CON1CCC(NC(C)=O)C1 + O → CC(=O)O + CON1CCC(N)C1: hydrolysis of the C(=O)-N bond, 7.2, 5.6
- CON1CCC(NC(C)=O)C1 + C → CC + CON1CCC(NC=O)C1: exchange of groups with methane, 8.7, 8.5
- CON1CCC(NC(C)=O)C1 + ClCl → CC(=O)NC1CCN(OCCl)C1 + Cl: chlorination of a saturated carbon, -31.9, -30.8
- CON1CCC(NC(C)=O)C1 + ClCl → CON1CCC(Cl)(NC(C)=O)C1 + Cl: chlorination of a saturated carbon, -29.0, -27.8
- CON1CCC(O)C1 → CON1C=CCC1 + O: loss of water, 9.5, -2.2
- CON1CCC(O)C1 → CON1CCC(=O)C1 + [H][H]: loss of hydrogen from the alcohol, 15.1, 5.9
- CON1CCC(O)C1 → CON1CC=CC1 + O: loss of water, 12.6, 0.9
- CON1CCC(O)C1 + ClCl → OC1CCN(OCCl)C1 + Cl: chlorination of a saturated carbon, -31.3, -30.8
- CON1CCC(SC)C1 + OO → CON1CCC(S(C)=O)C1 + O: oxidation of the sulfur atom with hydrogen peroxide, -53.9, -52.2
- CON1CCC(SC)C1 + ClCl → CON1CC(Cl)C(SC)C1 + Cl: chlorination of a saturated carbon, -29.4, -28.8
- CON1CCC(SC)C1 + ClCl → CON1CCC(SCCl)C1 + Cl: chlorination of a saturated carbon, -27.6, -26.8
- CON1CCC(c2ccccc2)C1 + O[N+](=O)[O-] → CON1CCC(c2ccc([N+](=O)[O-])cc2)C1 + O: nitration of the aromatic ring with nitric acid, -31.6, -29.9
- CON1CCC(c2ccccc2)C1 + ClCl → CON1CCC(c2cccc(Cl)c2)C1 + Cl: chlorination of the aromatic ring, -29.9, -29.0
- CON1CCC(c2ccccc2)C1 + O[N+](=O)[O-] → CON1CCC(c2ccccc2[N+](=O)[O-])C1 + O: nitration of the aromatic ring with nitric acid, -28.4, -26.4
- CON1CCC(c2ccccc2)C1 + ClCl → CON1CC(Cl)C(c2ccccc2)C1 + Cl: chlorination of a saturated carbon, -30.6, -29.8
- CON1CCCC1 + ClCl → CON1CCCC1Cl + Cl: chlorination of a saturated carbon, -32.9, -32.3
- CON1CCCC1 + ClCl → ClCON1CCCC1 + Cl: chlorination of a saturated carbon, -32.9, -32.0
- CS(=O)(=O)C1CCN(Br)C1 + ClCl → O=S(=O)(CCl)C1CCN(Br)C1 + Cl: chlorination of a saturated carbon, -22.8, -22.1
- CS(=O)(=O)C1CCN(Br)C1 + ClCl → CS(=O)(=O)C1CCN(Br)C1Cl + Cl: chlorination of a saturated carbon, -29.5, -28.9
- CS(=O)(=O)C1CCN(C2CC2)C1 + ClCl → CS(=O)(=O)C1(Cl)CCN(C2CC2)C1 + Cl: chlorination of a saturated carbon, -26.5, -25.7
- CS(=O)(=O)C1CCN(C2CC2)C1 + ClCl → CS(=O)(=O)C1CN(C2CC2)CC1Cl + Cl: chlorination of a saturated carbon, -28.5, -28.0
- CS(=O)(=O)C1CCN(C2CC2)C1 + [H][H] → CC(C)N1CCC(S(C)(=O)=O)C1: opening of the three-membered ring with hydrogen, -37.3, -29.2
- CS(=O)(=O)C1CCN(C2CC2)C1 + [H][H] → CCCN1CCC(S(C)(=O)=O)C1: opening of the three-membered ring with hydrogen, -35.1, -27.4
- CS(=O)(=O)C1CCN(CN)C1 + ClCl → CS(=O)(=O)C1CC(Cl)N(CN)C1 + Cl: chlorination of a saturated carbon, -35.3, -34.7
- CS(=O)(=O)C1CCN(CN)C1 + ClCl → CS(=O)(=O)C1CCN(CN)C1Cl + Cl: chlorination of a saturated carbon, -34.4, -33.9
- CS(=O)(=O)C1CCN(CO)C1 + ClCl → CS(=O)(=O)C1CCN(CO)C1Cl + Cl: chlorination of a saturated carbon, -35.1, -34.3
- CS(=O)(=O)C1CCN(CO)C1 → CS(=O)(=O)C1CCN(C=O)C1 + [H][H]: loss of hydrogen from the alcohol, 2.8, -5.8
- CS(=O)(=O)C1CCN(CO)C1 + ClCl → CS(=O)(=O)C1CN(CO)CC1Cl + Cl: chlorination of a saturated carbon, -28.5, -27.8
- CS(=O)(=O)C1CCN(Cl)C1 + ClCl → CS(=O)(=O)C1CCN(Cl)C1Cl + Cl: chlorination of a saturated carbon, -29.3, -28.6
- CS(=O)(=O)C1CCN(Cl)C1 + ClCl → O=S(=O)(CCl)C1CCN(Cl)C1 + Cl: chlorination of a saturated carbon, -22.8, -22.1
- CS(=O)(=O)C1CCN(F)C1 + ClCl → CS(=O)(=O)C1(Cl)CCN(F)C1 + Cl: chlorination of a saturated carbon, -26.1, -25.1
- CS(=O)(=O)C1CCN(F)C1 + ClCl → CS(=O)(=O)C1CN(F)CC1Cl + Cl: chlorination of a saturated carbon, -26.1, -25.5
- CS(=O)(=O)N1CCC(C#N)C1 + ClCl → CS(=O)(=O)N1CCC(C#N)C1Cl + Cl: chlorination of a saturated carbon, -30.5, -30.2
- CS(=O)(=O)N1CCC(C#N)C1 + O → CS(=O)(=O)N1CCC(C(N)=O)C1: addition of water to the C≡N bond, -19.4, -8.3
- CS(=O)(=O)N1CCC(C#N)C1 + C → C#N + CC1CCN(S(C)(=O)=O)C1: exchange of groups with methane, 8.1, 7.5
- CS(=O)(=O)N1CCC(C#N)C1 + ClCl → CS(=O)(=O)N1CC(C#N)CC1Cl + Cl: chlorination of a saturated carbon, -31.8, -31.5